Enthalpies of isomers of C9H9N7O5 (computed, isolated molecules, 298.15 K, ±4 kJ/mol)

isomer	ΔH relative to the lowest isomer listed (kJ/mol)
NC(=O)[C@@H](O)Cc1nc(OC(=O)n2ncnn2)cnc1O	0
O=C(O)NN[C@@]1(/N=N/c2ncno2)COCc2oncc21	399